## Calculated reaction energies (gas phase, 298.15 K, ±1.2 kcal/mol)

| reaction | reaction enthalpy (kcal/mol) |
| --- | --- |
| C=CC1SC1(OC)OCCc1cc(S(=O)(=O)C[N+](=O)[O-])ccn1 + ClCl (chlorine) ⇌ C=CC1(Cl)SC1(OC)OCCc1cc(S(=O)(=O)C[N+](=O)[O-])ccn1 + Cl (hydrogen chloride) | -20.9 |
| C=CC1SC1(OC)OCCc1cc(S(=O)(=O)C[N+](=O)[O-])ccn1 + O (water) ⇌ COC1(OCCc2cc(S(=O)(=O)C[N+](=O)[O-])ccn2)SC1C(C)O | -7.7 |